Computed positions (Å), relaxed molecules. Atoms in the order of the SMILES, hydrogens last

21
C9H10O2
O -2.555 2.065 -2.996
C -1.631 2.340 -2.266
C -1.084 1.435 -1.235
C -0.019 1.856 -0.447
C 0.501 1.016 0.532
C -0.038 -0.253 0.736
C 0.559 -1.189 1.747
C 1.556 -2.146 1.097
O 2.661 -1.469 0.529
C -1.110 -0.667 -0.067
C -1.632 0.164 -1.042
H -1.130 3.322 -2.336
H 0.401 2.843 -0.599
H 1.327 1.346 1.149
H 1.075 -0.623 2.522
H -0.229 -1.777 2.222
H 1.045 -2.755 0.344
H 1.969 -2.816 1.849
H 2.331 -0.893 -0.165
H -1.537 -1.650 0.088
H -2.462 -0.145 -1.661

Bonds of each atom but hydrogen, with their lengths:
O1: C2 1.209
C2: O1 1.209, C3 1.477, H12 1.105
C3: C2 1.477, C4 1.390, C11 1.397
C4: C3 1.390, C5 1.391, H13 1.083
C5: C4 1.391, C6 1.394, H14 1.083
C6: C5 1.394, C7 1.502, C10 1.402
C7: C6 1.502, C8 1.527, H15 1.090, H16 1.092
C8: C7 1.527, O9 1.415, H17 1.095, H18 1.089
O9: C8 1.415, H19 0.960
C10: C6 1.402, C11 1.383, H20 1.083
C11: C3 1.397, C10 1.383, H21 1.081

Double bond: O1=C2
Aromatic bonds: C3:C4, C3:C11, C4:C5, C5:C6, C6:C10, C10:C11

SMILES: O=Cc1ccc(CCO)cc1

23
C10H10O2S
C 2.506 -1.868 2.428
C 1.431 -1.055 1.778
O 1.047 0.024 2.139
O 0.935 -1.717 0.695
C -0.069 -1.090 -0.037
C -1.249 -1.787 -0.229
C -2.246 -1.202 -1.005
C -2.065 0.063 -1.546
C -0.877 0.769 -1.328
C -0.716 2.126 -1.866
C -0.178 3.183 -1.238
S 0.455 3.352 0.382
C 0.141 0.160 -0.593
H 3.339 -1.981 1.737
H 2.837 -1.370 3.331
H 2.129 -2.862 2.656
H -1.375 -2.762 0.216
H -3.171 -1.734 -1.174
H -2.852 0.520 -2.130
H -1.120 2.305 -2.855
H -0.138 4.129 -1.764
H 0.145 2.139 0.856
H 1.089 0.657 -0.456

Bonds of each atom but hydrogen, with their lengths:
C1: C2 1.496, H14 1.088, H15 1.083, H16 1.087
C2: C1 1.496, O3 1.201, O4 1.363
O3: C2 1.201
O4: C2 1.363, C5 1.392
C5: O4 1.392, C6 1.384, C13 1.384
C6: C5 1.384, C7 1.392, H17 1.079
C7: C6 1.392, C8 1.388, H18 1.080
C8: C7 1.388, C9 1.399, H19 1.081
C9: C8 1.399, C10 1.469, C13 1.396
C10: C9 1.469, C11 1.342, H20 1.083
C11: C10 1.342, S12 1.747, H21 1.083
S12: C11 1.747, H22 1.339
C13: C5 1.384, C9 1.396, H23 1.079

Double bonds: C2=O3, C10=C11
Aromatic bonds: C5:C6, C5:C13, C6:C7, C7:C8, C8:C9, C9:C13

SMILES: CC(=O)Oc1cccc(/C=C\S)c1

26
C8H16FP
C -2.694 -0.596 -1.199
P -1.342 -1.498 -0.339
C -0.611 -2.325 -1.810
C -0.130 -0.116 -0.118
C -0.657 0.900 0.897
C 0.341 2.030 1.132
C 1.697 1.502 1.547
F 1.568 0.902 2.805
C 2.230 0.465 0.580
C 1.224 -0.659 0.348
H -3.401 -1.324 -1.596
H -2.318 0.015 -2.022
H -3.234 0.039 -0.499
H -1.329 -3.045 -2.201
H 0.287 -2.875 -1.531
H -0.364 -1.611 -2.598
H 0.001 0.383 -1.088
H -1.605 1.321 0.562
H -0.849 0.388 1.843
H 0.473 2.608 0.213
H -0.025 2.714 1.898
H 2.411 2.318 1.673
H 2.451 0.969 -0.364
H 3.169 0.068 0.966
H 1.629 -1.359 -0.383
H 1.081 -1.213 1.280

Bonds of each atom but hydrogen, with their lengths:
C1: P2 1.839, H11 1.090, H12 1.092, H13 1.088
P2: C1 1.839, C3 1.839, C4 1.851
C3: P2 1.839, H14 1.089, H15 1.089, H16 1.092
C4: P2 1.851, C5 1.530, C10 1.531, H17 1.099
C5: C4 1.530, C6 1.526, H18 1.090, H19 1.093
C6: C5 1.526, C7 1.513, H20 1.094, H21 1.090
C7: C6 1.513, F8 1.400, C9 1.515, H22 1.092
F8: C7 1.400
C9: C7 1.515, C10 1.526, H23 1.093, H24 1.090
C10: C4 1.531, C9 1.526, H25 1.090, H26 1.094

SMILES: CP(C)[C@H]1CC[C@@H](F)CC1

28
C9H17NO
C 2.496 1.630 2.567
C 1.644 1.485 1.552
C 1.432 0.212 0.798
C -0.001 -0.302 0.980
N -0.311 -1.478 0.188
C 0.233 -2.714 0.720
C -0.382 -1.409 -1.193
C -0.551 -0.379 -2.050
C -0.771 1.087 -1.814
C -2.257 1.401 -1.650
O -2.820 0.732 -0.535
H 3.119 0.809 2.896
H 2.596 2.572 3.088
H 1.033 2.331 1.254
H 1.608 0.372 -0.269
H 2.146 -0.541 1.135
H -0.721 0.479 0.749
H -0.154 -0.567 2.028
H -0.180 -3.560 0.175
H -0.055 -2.810 1.766
H 1.326 -2.765 0.656
H -0.321 -2.391 -1.646
H -0.628 -0.692 -3.084
H -0.399 1.646 -2.675
H -0.236 1.460 -0.942
H -2.406 2.464 -1.471
H -2.790 1.133 -2.568
H -2.648 -0.207 -0.656

Bonds of each atom but hydrogen, with their lengths:
C1: C2 1.333, H12 1.082, H13 1.081
C2: C1 1.333, C3 1.495, H14 1.085
C3: C2 1.495, C4 1.533, H15 1.093, H16 1.091
C4: C3 1.533, N5 1.451, H17 1.087, H18 1.092
N5: C4 1.451, C6 1.451, C7 1.385
C6: N5 1.451, H19 1.088, H20 1.089, H21 1.096
C7: N5 1.385, C8 1.351, H22 1.083
C8: C7 1.351, C9 1.501, H23 1.083
C9: C8 1.501, C10 1.528, H24 1.092, H25 1.089
C10: C9 1.528, O11 1.417, H26 1.088, H27 1.095
O11: C10 1.417, H28 0.962

Double bonds: C1=C2, C7=C8

SMILES: C=CCCN(C)/C=C\CCO

20
C7H10O3
C -2.614 1.258 -1.798
C -2.310 0.355 -1.061
C -1.928 -0.703 -0.126
O -1.643 -1.884 -0.851
C -0.727 -0.296 0.726
O -0.500 -1.412 1.568
C 0.495 0.022 -0.120
C 1.722 0.333 0.703
C 2.894 0.915 -0.034
O 1.765 0.118 1.899
H -2.899 2.041 -2.456
H -2.762 -0.878 0.562
H -1.300 -2.503 -0.197
H -1.003 0.582 1.319
H 0.274 -1.186 2.098
H 0.291 0.863 -0.786
H 0.728 -0.830 -0.763
H 3.113 0.324 -0.923
H 2.639 1.920 -0.373
H 3.762 0.958 0.616

Bonds of each atom but hydrogen, with their lengths:
C1: C2 1.205, H11 1.062
C2: C1 1.205, C3 1.463
C3: C2 1.463, O4 1.415, C5 1.528, H12 1.095
O4: C3 1.415, H13 0.964
C5: C3 1.528, O6 1.416, C7 1.520, H14 1.095
O6: C5 1.416, H15 0.965
C7: C5 1.520, C8 1.510, H16 1.092, H17 1.093
C8: C7 1.510, C9 1.502, O10 1.216
C9: C8 1.502, H18 1.090, H19 1.091, H20 1.085
O10: C8 1.216

Double bond: C8=O10
Triple bond: C1#C2

SMILES: C#C[C@@H](O)[C@@H](O)CC(C)=O

15
C4H7NO3
O 1.895 -0.666 -1.244
C 1.672 -1.268 -0.231
O 2.436 -2.286 0.212
C 0.557 -0.974 0.745
N -0.511 -0.256 0.092
C -0.625 0.982 0.333
C -1.695 1.771 -0.349
O -2.491 0.978 -1.184
H 3.153 -2.388 -0.426
H 0.182 -1.916 1.137
H 1.006 -0.417 1.576
H 0.040 1.516 1.020
H -1.213 2.572 -0.921
H -2.316 2.252 0.413
H -2.088 0.100 -1.173

Bonds of each atom but hydrogen, with their lengths:
O1: C2 1.199
C2: O1 1.199, O3 1.348, C4 1.511
O3: C2 1.348, H9 0.965
C4: C2 1.511, N5 1.443, H10 1.087, H11 1.097
N5: C4 1.443, C6 1.266
C6: N5 1.266, C7 1.494, H12 1.095
C7: C6 1.494, O8 1.400, H13 1.096, H14 1.094
O8: C7 1.400, H15 0.966

Double bonds: O1=C2, N5=C6

SMILES: O=C(O)C/N=C/CO